Geometry and vibrations, computed (gas phase, Å, at the energy minimum)

**C1C[C@@H]2NCN[C@H]2CN1, C6H13N3**

Frequencies (harmonic, cm-1): 118, 179, 228, 332, 339, 356, 440, 504, 528, 631, 670, 757, 811, 826, 879, 894, 922, 952, 972, 991, 1008, 1058, 1099, 1123, 1130, 1152, 1164, 1177, 1200, 1252, 1270, 1299, 1317, 1328, 1358, 1370, 1376, 1383, 1406, 1420, 1433, 1467, 1486, 1495, 1499, 1505, 1533, 2928, 2999, 3021, 3032, 3042, 3057, 3085, 3098, 3098, 3105, 3478, 3520, 3559
Zero-point energy: 5.496 eV
Entropy at 298.15 K (vibrations below 60 cm^-1 counted as 60): 356.0 J/(mol K)
Rotational constants (GHz): 3.149, 1.418, 1.053

22
C1C[C@@H]2NCN[C@H]2CN1
C -1.667 -1.125 0.930
C -0.186 -1.025 1.333
C 0.567 -0.558 0.114
N 2.006 -0.322 0.207
C 2.251 0.430 -1.027
N 0.991 1.140 -1.399
C 0.012 0.769 -0.379
C -1.435 0.591 -0.805
N -2.232 0.071 0.308
H -2.281 -1.374 1.794
H -1.773 -1.945 0.216
H 0.176 -1.993 1.683
H -0.065 -0.304 2.148
H 0.424 -1.292 -0.689
H 2.170 0.289 1.001
H 2.497 -0.278 -1.817
H 3.087 1.117 -0.903
H 1.137 2.138 -1.416
H 0.023 1.466 0.475
H -1.480 -0.116 -1.637
H -1.881 1.525 -1.144
H -2.340 0.795 1.007

**CNC(=O)[C@@H](N)c1ccc(OC)cc1, C10H14N2O2**

Frequencies (harmonic, cm-1): 23, 29, 41, 69, 95, 137, 180, 186, 226, 257, 282, 298, 336, 348, 381, 424, 455, 511, 533, 575, 609, 640, 668, 707, 743, 804, 826, 839, 860, 880, 936, 962, 980, 1031, 1080, 1097, 1107, 1132, 1156, 1171, 1183, 1192, 1196, 1214, 1226, 1284, 1291, 1333, 1337, 1358, 1380, 1450, 1454, 1480, 1498, 1506, 1518, 1520, 1553, 1577, 1631, 1652, 1665, 1748, 3020, 3033, 3042, 3088, 3116, 3156, 3158, 3189, 3192, 3208, 3220, 3500, 3587, 3615
Zero-point energy: 6.384 eV
Entropy at 298.15 K (vibrations below 60 cm^-1 counted as 60): 499.8 J/(mol K)
Rotational constants (GHz): 1.410, 0.333, 0.331

28
CNC(=O)[C@@H](N)c1ccc(OC)cc1
C 3.300 -0.979 2.262
N 2.365 0.063 1.902
C 1.067 0.002 2.256
O 0.587 -0.865 2.968
C 0.187 1.109 1.666
N 0.991 2.270 1.288
C -0.541 0.541 0.468
C -1.682 -0.243 0.665
C -2.344 -0.812 -0.405
C -1.877 -0.610 -1.706
O -2.595 -1.212 -2.692
C -2.132 -1.037 -4.016
C -0.744 0.166 -1.919
C -0.083 0.732 -0.827
H 2.993 -1.403 3.213
H 4.297 -0.557 2.355
H 3.317 -1.778 1.521
H 2.619 0.799 1.265
H -0.551 1.324 2.442
H 1.311 2.751 2.119
H 0.421 2.923 0.766
H -2.038 -0.417 1.671
H -3.225 -1.421 -0.260
H -1.120 -1.427 -4.135
H -2.151 0.015 -4.305
H -2.813 -1.598 -4.647
H -0.363 0.339 -2.913
H 0.805 1.324 -1.000

**CC(=O)OC[C@@H](F)C#N, C5H6FNO2**

Frequencies (harmonic, cm-1): 51, 56, 89, 95, 160, 232, 265, 327, 406, 480, 530, 571, 611, 675, 850, 909, 985, 1016, 1075, 1097, 1129, 1135, 1267, 1314, 1332, 1383, 1411, 1437, 1477, 1481, 1487, 1806, 2300, 3069, 3088, 3112, 3144, 3160, 3186
Zero-point energy: 2.988 eV
Entropy at 298.15 K (vibrations below 60 cm^-1 counted as 60): 408.6 J/(mol K)
Rotational constants (GHz): 3.785, 0.863, 0.784

15
CC(=O)OC[C@@H](F)C#N
C 1.760 1.334 1.570
C 0.730 1.024 0.531
O 0.596 1.579 -0.528
O -0.068 0.005 0.932
C -1.104 -0.345 0.023
C -0.561 -1.186 -1.117
F -0.043 -2.361 -0.619
C -1.645 -1.499 -2.061
N -2.518 -1.714 -2.786
H 1.268 1.607 2.500
H 2.360 0.447 1.761
H 2.389 2.146 1.223
H -1.577 0.547 -0.384
H -1.819 -0.928 0.596
H 0.232 -0.656 -1.641

**OCC[C@H]1C=C[C@H](C(F)F)C=C1, C9H12F2O**

Frequencies (harmonic, cm-1): 32, 54, 86, 118, 134, 188, 260, 303, 343, 374, 413, 426, 482, 488, 525, 585, 588, 663, 728, 763, 825, 888, 920, 925, 968, 988, 1008, 1017, 1058, 1069, 1090, 1114, 1118, 1132, 1158, 1189, 1195, 1226, 1240, 1285, 1303, 1350, 1378, 1383, 1395, 1403, 1418, 1421, 1435, 1448, 1478, 1514, 1683, 1732, 2993, 3014, 3017, 3031, 3082, 3098, 3102, 3152, 3157, 3184, 3186, 3817
Zero-point energy: 5.402 eV
Entropy at 298.15 K (vibrations below 60 cm^-1 counted as 60): 443.7 J/(mol K)
Rotational constants (GHz): 1.951, 0.492, 0.457

24
OCC[C@H]1C=C[C@H](C(F)F)C=C1
O 1.480 1.619 -1.895
C 0.151 1.338 -2.305
C -0.898 1.793 -1.302
C -0.964 0.952 -0.012
C -1.322 -0.472 -0.313
C -0.607 -1.529 0.074
C 0.643 -1.424 0.897
C 0.475 -2.198 2.191
F 0.220 -3.506 1.921
F 1.631 -2.164 2.907
C 1.016 -0.002 1.198
C 0.294 1.048 0.800
H 1.654 1.117 -1.095
H 0.015 1.878 -3.240
H 0.030 0.272 -2.518
H -1.878 1.750 -1.785
H -0.707 2.837 -1.046
H -1.774 1.387 0.587
H -2.215 -0.631 -0.906
H -0.929 -2.526 -0.196
H 1.470 -1.923 0.379
H -0.328 -1.817 2.821
H 1.915 0.153 1.781
H 0.629 2.046 1.058

**C[C@@](CO)(c1ccccn1)[C@@H]1[C@@H](F)C[C@@H]1C(F)(F)F, C13H15F4NO**

Frequencies (harmonic, cm-1): 30, 37, 76, 81, 105, 118, 137, 153, 196, 220, 232, 247, 265, 296, 318, 335, 348, 371, 407, 410, 460, 470, 493, 529, 534, 566, 602, 624, 630, 666, 748, 756, 760, 796, 800, 845, 903, 922, 951, 966, 982, 991, 1011, 1014, 1024, 1054, 1057, 1071, 1085, 1105, 1120, 1122, 1147, 1155, 1172, 1180, 1192, 1201, 1219, 1245, 1267, 1269, 1281, 1300, 1304, 1316, 1340, 1370, 1389, 1415, 1424, 1431, 1440, 1468, 1491, 1500, 1506, 1516, 1522, 1618, 1639, 3024, 3056, 3068, 3090, 3096, 3125, 3126, 3130, 3160, 3164, 3172, 3191, 3212, 3223, 3812
Zero-point energy: 7.315 eV
Entropy at 298.15 K (vibrations below 60 cm^-1 counted as 60): 549.1 J/(mol K)
Rotational constants (GHz): 0.477, 0.352, 0.257

34
C[C@@](CO)(c1ccccn1)[C@@H]1[C@@H](F)C[C@@H]1C(F)(F)F
C 1.848 -0.224 0.791
C 0.411 0.293 0.756
C 0.127 1.016 2.094
O 0.366 0.213 3.230
C 0.188 1.335 -0.330
C 1.239 2.032 -0.927
C 0.956 2.999 -1.881
C -0.368 3.249 -2.212
C -1.351 2.514 -1.564
N -1.091 1.581 -0.645
C -0.646 -0.807 0.599
C -0.631 -2.121 1.379
F -1.268 -2.083 2.616
C -1.414 -2.787 0.248
C -0.936 -1.644 -0.684
C 0.206 -2.074 -1.557
F -0.227 -2.915 -2.508
F 0.787 -1.044 -2.183
F 1.170 -2.723 -0.883
H 1.941 -1.024 1.520
H 2.181 -0.588 -0.177
H 2.523 0.569 1.112
H -0.898 1.397 2.079
H 0.804 1.867 2.176
H -0.334 -0.441 3.304
H 2.262 1.815 -0.662
H 1.757 3.544 -2.359
H -0.637 3.988 -2.952
H -2.397 2.675 -1.790
H -1.614 -0.347 0.808
H 0.355 -2.549 1.536
H -1.147 -3.804 -0.022
H -2.483 -2.713 0.431
H -1.678 -1.202 -1.344

**O=C(OCS)OC[C@@H]1CO1, C5H8O4S**

Frequencies (harmonic, cm-1): 44, 52, 69, 100, 125, 231, 275, 306, 349, 355, 393, 453, 611, 685, 741, 802, 812, 836, 884, 906, 949, 991, 1024, 1078, 1110, 1145, 1163, 1174, 1200, 1278, 1297, 1303, 1312, 1373, 1408, 1464, 1472, 1501, 1538, 1794, 2716, 3094, 3110, 3124, 3140, 3160, 3184, 3226
Zero-point energy: 3.680 eV
Entropy at 298.15 K (vibrations below 60 cm^-1 counted as 60): 430.3 J/(mol K)
Rotational constants (GHz): 3.455, 0.472, 0.456

18
O=C(OCS)OC[C@@H]1CO1
O 1.117 0.001 0.012
C 0.263 -0.607 0.604
O 0.337 -1.884 0.980
C 1.583 -2.513 0.671
S 2.925 -2.067 1.778
O -0.915 -0.133 1.001
C -1.176 1.233 0.642
C -1.788 1.307 -0.725
C -0.969 1.616 -1.893
O -1.797 2.617 -1.285
H 1.858 -2.298 -0.356
H 1.401 -3.573 0.807
H 3.203 -0.902 1.183
H -0.258 1.815 0.675
H -1.872 1.591 1.395
H -2.708 0.749 -0.860
H -1.300 1.293 -2.871
H 0.095 1.755 -1.758